Distorted molecules, calculated positions (nm) and forces (kJ/mol/nm, ±9). Atoms in the order of the SMILES, hydrogens last

## C=C(C)CC(=O)CN(C)C

Energy above the relaxed shape: 214.9 kJ/mol

25
positions, forces
C 0.0242 -0.2389 0.0590 346 -4618 6709
C -0.0208 -0.2048 -0.0495 -4500 3116 -8859
C -0.1505 -0.2686 -0.1236 3821 1998 -971
C 0.0355 -0.0777 -0.1235 -2722 -3302 -4354
C -0.0634 0.0322 -0.1137 -1696 1548 -1941
O -0.1362 0.0719 -0.2076 1517 -1163 1755
C -0.0740 0.1007 0.0195 2386 3028 -891
N 0.0634 0.1253 0.0723 440 233 1999
C 0.1377 0.2277 0.0049 -1321 -758 -5028
C 0.0615 0.1705 0.2153 -2805 -609 -1027
H 0.1038 -0.1913 0.1034 1598 853 1040
H -0.0252 -0.3258 0.1138 895 1131 -556
H -0.2191 -0.1882 -0.1477 -316 -145 220
H -0.1829 -0.3428 -0.0602 -1271 -1553 1143
H -0.1144 -0.3113 -0.2209 -379 259 849
H 0.0439 -0.1075 -0.2486 21 928 3523
H 0.1242 -0.0543 -0.0800 2545 833 911
H -0.1219 0.2016 0.0068 -197 -997 20
H -0.1221 0.0403 0.0880 -1157 -1159 1424
H 0.0915 0.3258 -0.0027 -629 279 291
H 0.2362 0.2469 0.0321 1590 -351 1225
H 0.1494 0.1962 -0.1107 -278 578 2175
H 0.1606 0.1853 0.2496 746 55 402
H -0.0013 0.2628 0.2260 716 -223 -112
H 0.0040 0.0962 0.2729 650 37 51

## O=c1cc(Oc2ccccc2)cc[nH]1

Energy above the relaxed shape: 64.6 kJ/mol

23
positions, forces
O 0.3634 0.0510 -0.0489 -1144 -394 136
C 0.2693 -0.0230 -0.0823 1633 1325 167
C 0.1303 -0.0090 -0.0400 2189 1534 903
C 0.0411 -0.0949 -0.0828 -1449 -1378 -858
O -0.0897 -0.0922 -0.0484 -483 358 35
C -0.1304 0.0098 0.0395 45 -749 -872
C -0.1279 -0.0169 0.1723 267 104 1852
C -0.1723 0.0821 0.2600 -63 1440 -408
C -0.2167 0.2078 0.2097 -78 -1931 455
C -0.2275 0.2254 0.0726 489 -347 1612
C -0.1817 0.1281 -0.0097 416 -1071 -2166
C 0.0751 -0.2012 -0.1750 -3398 -167 762
C 0.1964 -0.2122 -0.2181 4856 856 -183
N 0.2986 -0.1233 -0.1711 -5953 -1176 641
H 0.1089 0.0726 0.0293 89 -334 -308
H -0.0848 -0.1073 0.2143 -184 -13 -344
H -0.1664 0.0688 0.3669 -42 -159 7
H -0.2554 0.2800 0.2780 -9 441 285
H -0.2674 0.3139 0.0369 -649 1482 -820
H -0.1850 0.1352 -0.1187 -63 232 335
H -0.0033 -0.2705 -0.2072 350 373 168
H 0.2382 -0.2870 -0.2832 -417 -184 -182
H 0.3867 -0.1298 -0.2019 3599 -241 -1218

## C[C@H]1C[C@@H]1/C=C/C1CCC1

Energy above the relaxed shape: 30.0 kJ/mol

26
positions, forces
C 0.3481 -0.0238 -0.2456 957 54 -784
C 0.2488 -0.0253 -0.1358 813 -411 -153
C 0.2474 0.0813 -0.0327 -159 540 1344
C 0.1398 0.0719 -0.1370 -2943 -627 1669
C -0.0031 0.0278 -0.0952 1876 502 -864
C -0.0525 0.0294 0.0272 483 342 1291
C -0.1867 -0.0167 0.0661 -339 -635 -326
C -0.2777 0.0729 0.1525 182 81 -652
C -0.3312 -0.0502 0.2210 -111 -835 901
C -0.2022 -0.1247 0.1790 -590 -481 -1092
H 0.3133 -0.0816 -0.3331 97 231 333
H 0.3643 0.0804 -0.2786 61 -439 61
H 0.4460 -0.0662 -0.2148 -524 277 -143
H 0.2261 -0.1216 -0.0975 -320 -695 217
H 0.3117 0.1673 -0.0414 329 -75 -129
H 0.2269 0.0549 0.0743 -2 174 -1266
H 0.1368 0.1437 -0.2147 281 606 -598
H -0.0647 -0.0074 -0.1756 -293 -171 -376
H 0.0092 0.0662 0.1110 -173 -119 -445
H -0.2400 -0.0501 -0.0252 59 106 494
H -0.2189 0.1357 0.2173 217 150 345
H -0.3471 0.1333 0.0990 -532 597 -367
H -0.4200 -0.0936 0.1737 198 218 -48
H -0.3496 -0.0431 0.3282 -73 -20 -57
H -0.1247 -0.1151 0.2525 392 35 352
H -0.2110 -0.2301 0.1453 116 592 294

## C=CO[C@H](/C=C\[N+](=O)[O-])S(C)(=O)=O

Energy above the relaxed shape: 1148.2 kJ/mol

22
positions, forces
C -0.1923 -0.1971 0.0744 6786 2388 -3044
C -0.0667 -0.2462 0.0178 -9578 15901 643
O 0.0353 -0.1652 -0.0223 -655 2575 145
C 0.0137 -0.0123 -0.0144 2251 -4033 -7215
C -0.0569 0.0367 -0.1444 -3211 4239 5963
C -0.1516 0.1557 -0.1462 11088 -12549 28090
N -0.1580 0.2272 -0.0384 -3493 7689 2177
O -0.1908 0.3571 -0.0704 1317 -3800 1096
O -0.1604 0.1865 0.0763 586 -181 -306
S 0.1842 0.0419 -0.0351 -7879 8138 16575
C 0.2625 -0.0249 0.1206 -5195 4193 -1072
O 0.2613 0.0034 -0.1287 8763 -5287 -13443
O 0.1610 0.1856 -0.0054 351 -2011 -1194
H -0.2757 -0.2470 0.0901 -3053 -2934 942
H -0.2109 -0.0870 0.0744 415 -917 -159
H -0.0324 -0.3234 0.0306 5372 -14552 1741
H -0.0194 0.0210 0.0701 -1805 1525 4897
H -0.0252 -0.0316 -0.2103 241 -1618 -3620
H -0.1616 0.1613 -0.2199 -6336 5300 -32450
H 0.2503 -0.1206 0.1169 -242 -5624 -87
H 0.3541 0.0096 0.1264 4409 1501 -66
H 0.2030 0.0177 0.1997 -128 54 388

## COC/C(=N\CO)OC

Energy above the relaxed shape: 49.5 kJ/mol

20
positions, forces
C 0.0108 0.0435 -0.2323 -1136 3065 -30
O 0.1163 0.0022 -0.1568 1019 -1225 1627
C 0.0772 -0.1000 -0.0608 3150 430 -437
C -0.0128 -0.0503 0.0456 282 -2318 -1908
N -0.0163 0.0525 0.1085 589 4677 2334
C 0.0855 0.1597 0.1011 -185 -473 -425
O 0.2164 0.1160 0.0695 -88 214 565
O -0.1042 -0.1439 0.0623 -2134 -1405 932
C -0.2009 -0.1208 0.1685 153 887 -454
H -0.0713 0.0899 -0.1698 715 -244 -426
H -0.0350 -0.0341 -0.2849 -572 -1399 -1080
H 0.0481 0.1226 -0.3026 -382 -781 539
H 0.0309 -0.1809 -0.1127 -386 -543 -372
H 0.1762 -0.1373 -0.0161 -1447 520 -571
H 0.0532 0.2346 0.0247 -42 -398 684
H 0.0896 0.2046 0.2022 44 -178 -731
H 0.2197 0.0965 -0.0246 -177 45 -122
H -0.2668 -0.2067 0.1729 230 -141 -101
H -0.1480 -0.1030 0.2619 -43 -180 13
H -0.2605 -0.0293 0.1481 410 -552 -37

## CC(=O)NCOC=O

Energy above the relaxed shape: 156.0 kJ/mol

15
positions, forces
C -0.2316 -0.0601 -0.0138 -3043 -5575 -524
C -0.1004 -0.0852 0.0371 -720 3403 -357
O -0.0810 -0.1879 0.0872 2226 -4550 2236
N -0.0167 0.0216 0.0371 279 1257 -452
C 0.1151 0.0184 0.0877 -680 1062 -828
O 0.2080 -0.0073 -0.0222 259 -1439 1274
C 0.2276 0.0861 -0.1081 -5688 6518 2599
O 0.1649 0.2002 -0.1100 2150 -4344 152
H -0.2522 0.0267 -0.0524 -879 4916 -1755
H -0.3136 -0.0883 0.0630 1515 367 -1190
H -0.2448 -0.1335 -0.1047 60 1055 1709
H -0.0419 0.1077 -0.0115 6 -622 197
H 0.1185 -0.0684 0.1539 629 477 84
H 0.1347 0.1234 0.1229 311 -1412 191
H 0.3004 0.0681 -0.1708 3573 -1113 -3337